Calculated positions (nm), relaxed molecules. Atoms in the order of the SMILES, hydrogens last

atom  x (nm)   y (nm)   z (nm)
C1    -0.0723  -0.1598  0.0276
C2    0.0284   -0.0466  0.0461
C3    0.1560   -0.0782  -0.0315
C4    0.0613   -0.0340  0.1950
C5    -0.0361  0.0864   -0.0050
C6    0.0515   0.2038   0.0329
O7    0.1308   0.2564   -0.0415
C8    -0.0621  0.0870   -0.1524
C9    -0.1799  0.0626   -0.2075
F10   -0.2881  0.0321   -0.1332
H11   -0.0293  -0.2536  0.0627
H12   -0.1636  -0.1406  0.0841
H13   -0.0992  -0.1720  -0.0772
H14   0.2019   -0.1685  0.0087
H15   0.2285   0.0028   -0.0245
H16   0.1347   -0.0956  -0.1370
H17   0.1423   0.0368   0.2130
H18   -0.0259  -0.0021  0.2523
H19   0.0934   -0.1308  0.2337
H20   -0.1304  0.0977   0.0490
H21   0.0411   0.2395   0.1368
H22   0.0191   0.1123   -0.2189
H23   -0.2020  0.0642   -0.3131

Bonds of each atom but hydrogen, with their lengths:
C1: C2 0.1526, H11 0.1090, H12 0.1091, H13 0.1089
C2: C1 0.1526, C3 0.1527, C4 0.1530, C5 0.1564
C3: C2 0.1527, H14 0.1090, H15 0.1089, H16 0.1090
C4: C2 0.1530, H17 0.1091, H18 0.1091, H19 0.1091
C5: C2 0.1564, C6 0.1513, C8 0.1497, H20 0.1093
C6: C5 0.1513, O7 0.1208, H21 0.1104
O7: C6 0.1208
C8: C5 0.1497, C9 0.1323, H22 0.1080
C9: C8 0.1323, F10 0.1348, H23 0.1079
F10: C9 0.1348

Double bonds: C6=O7, C8=C9

C5 [C@@H]: H20, C6, C8 clockwise seen from C2
C8=C9 Z: C5 and F10 on the same side

SMILES: CC(C)(C)[C@@H](C=O)/C=C\F


atom  x (nm)   y (nm)   z (nm)
C1    -0.0045  -0.0565  -0.3023
C2    -0.0405  -0.1235  -0.2086
C3    -0.0867  -0.2018  -0.0939
C4    -0.1555  -0.1181  0.0142
C5    -0.0613  -0.0389  0.1025
O6    -0.1398  0.0248   0.1982
O7    0.0285   -0.1291  0.1605
N8    0.0120   0.0610   0.0247
C9    0.1007   0.1417   0.0860
C10   0.1802   0.2345   -0.0015
O11   0.1157   0.1387   0.2082
H12   0.0270   -0.0001  -0.3865
H13   -0.0026  -0.2555  -0.0500
H14   -0.1571  -0.2765  -0.1305
H15   -0.2276  -0.0493  -0.0297
H16   -0.2092  -0.1843  0.0818
H17   -0.0798  0.0804   0.2497
H18   0.0875   -0.0768  0.2161
H19   0.0090   0.0562   -0.0758
H20   0.2848   0.2044   0.0027
H21   0.1467   0.2337   -0.1049
H22   0.1728   0.3351   0.0389

Bonds of each atom but hydrogen, with their lengths:
C1: C2 0.1207, H12 0.1061
C2: C1 0.1207, C3 0.1464
C3: C2 0.1464, C4 0.1531, H13 0.1090, H14 0.1090
C4: C3 0.1531, C5 0.1515, H15 0.1089, H16 0.1088
C5: C4 0.1515, O6 0.1392, O7 0.1399, N8 0.1463
O6: C5 0.1392, H17 0.0967
O7: C5 0.1399, H18 0.0965
N8: C5 0.1463, C9 0.1347, H19 0.1007
C9: N8 0.1347, C10 0.1503, O11 0.1232
C10: C9 0.1503, H20 0.1089, H21 0.1087, H22 0.1087
O11: C9 0.1232

Double bond: C9=O11
Triple bond: C1#C2

SMILES: C#CCCC(O)(O)NC(C)=O


atom  x (nm)   y (nm)   z (nm)
C1    -0.0670  0.1431   0.0111
C2    -0.0370  0.0127   0.0094
C3    0.0813   -0.0515  -0.0478
C4    0.2009   -0.0004  -0.0781
Cl5   0.2491   0.1634   -0.0567
C6    -0.1361  -0.0823  0.0693
F7    -0.1784  -0.1718  -0.0243
F8    -0.0783  -0.1556  0.1682
H9    -0.1596  0.1764   0.0559
H10   -0.0027  0.2179   -0.0323
H11   0.0719   -0.1578  -0.0663
H12   0.2795   -0.0620  -0.1187
H13   -0.2233  -0.0321  0.1103

Bonds of each atom but hydrogen, with their lengths:
C1: C2 0.1338, H9 0.1081, H10 0.1078
C2: C1 0.1338, C3 0.1462, C6 0.1498
C3: C2 0.1462, C4 0.1335, H11 0.1083
C4: C3 0.1335, Cl5 0.1721, H12 0.1078
Cl5: C4 0.1721
C6: C2 0.1498, F7 0.1362, F8 0.1360, H13 0.1087
F7: C6 0.1362
F8: C6 0.1360

Double bonds: C1=C2, C3=C4

C3=C4 Z: C2 and Cl5 on the same side

SMILES: C=C(/C=C\Cl)C(F)F


atom  x (nm)   y (nm)   z (nm)
C1    -0.1487  0.1394   -0.1967
O2    -0.0567  0.0510   -0.1345
C3    -0.0874  0.0161   -0.0015
O4    -0.0981  0.1278   0.0810
C5    -0.2225  -0.0557  0.0081
C6    -0.2295  -0.1731  -0.0784
N7    -0.2342  -0.2665  -0.1464
C8    0.0282   -0.0720  0.0470
N9    0.1419   0.0112   0.0849
C10   0.2314   0.0366   -0.0276
C11   0.2163   -0.0475  0.1954
H12   -0.1723  0.2234   -0.1315
H13   -0.2404  0.0876   -0.2253
H14   -0.1001  0.1758   -0.2867
H15   -0.0062  0.1444   0.1087
H16   -0.2389  -0.0857  0.1114
H17   -0.3019  0.0137   -0.0186
H18   0.0532   -0.1458  -0.0300
H19   -0.0061  -0.1252  0.1357
H20   0.2794   -0.0558  -0.0623
H21   0.1755   0.0798   -0.1100
H22   0.3090   0.1063   0.0036
H23   0.1509   -0.0607  0.2813
H24   0.2599   -0.1448  0.1690
H25   0.2973   0.0197   0.2236

Bonds of each atom but hydrogen, with their lengths:
C1: O2 0.1419, H12 0.1089, H13 0.1091, H14 0.1086
O2: C1 0.1419, C3 0.1409
C3: O2 0.1409, O4 0.1393, C5 0.1533, C8 0.1532
O4: C3 0.1393, H15 0.0974
C5: C3 0.1533, C6 0.1460, H16 0.1088, H17 0.1088
C6: C5 0.1460, N7 0.1156
N7: C6 0.1156
C8: C3 0.1532, N9 0.1459, H18 0.1095, H19 0.1090
N9: C8 0.1459, C10 0.1460, C11 0.1456
C10: N9 0.1460, H20 0.1098, H21 0.1085, H22 0.1089
C11: N9 0.1456, H23 0.1088, H24 0.1098, H25 0.1090

Triple bond: C6#N7

SMILES: CO[C@@](O)(CC#N)CN(C)C


atom  x (nm)   y (nm)   z (nm)
C1    -0.1925  -0.0038  -0.2853
N2    -0.1179  0.1178   -0.2574
C3    0.0198   0.1081   -0.3030
C4    -0.1292  0.1602   -0.1230
O5    -0.0717  0.0633   -0.0330
C6    -0.0950  0.0892   0.0984
C7    -0.0286  0.0294   0.1976
C8    0.0831   -0.0715  0.1829
C9    0.0334   -0.1960  0.1088
C10   0.1310   -0.1121  0.3222
C11   0.2006   -0.0102  0.1059
H12   -0.2952  0.0080   -0.2510
H13   -0.1494  -0.0919  -0.2366
H14   -0.1939  -0.0206  -0.3929
H15   0.0743   0.0257   -0.2555
H16   0.0718   0.2012   -0.2813
H17   0.0206   0.0925   -0.4107
H18   -0.0762  0.2548   -0.1100
H19   -0.2345  0.1729   -0.0972
H20   -0.1739  0.1609   0.1187
H21   -0.0598  0.0565   0.2977
H22   0.1141   -0.2689  0.0994
H23   -0.0020  -0.1703  0.0092
H24   -0.0487  -0.2428  0.1633
H25   0.1679   -0.0256  0.3773
H26   0.2119   -0.1850  0.3150
H27   0.0498   -0.1569  0.3796
H28   0.2816   -0.0828  0.0970
H29   0.2390   0.0777   0.1579
H30   0.1698   0.0197   0.0058

Bonds of each atom but hydrogen, with their lengths:
C1: N2 0.1454, H12 0.1089, H13 0.1095, H14 0.1089
N2: C1 0.1454, C3 0.1454, C4 0.1414
C3: N2 0.1454, H15 0.1096, H16 0.1088, H17 0.1088
C4: N2 0.1414, O5 0.1442, H18 0.1092, H19 0.1092
O5: C4 0.1442, C6 0.1359
C6: O5 0.1359, C7 0.1335, H20 0.1085
C7: C6 0.1335, C8 0.1512, H21 0.1083
C8: C7 0.1512, C9 0.1532, C10 0.1528, C11 0.1533
C9: C8 0.1532, H22 0.1092, H23 0.1088, H24 0.1091
C10: C8 0.1528, H25 0.1090, H26 0.1091, H27 0.1091
C11: C8 0.1533, H28 0.1091, H29 0.1091, H30 0.1089

Double bond: C6=C7

C6=C7 Z: O5 and C8 on the same side

SMILES: CN(C)CO/C=C\C(C)(C)C


atom  x (nm)   y (nm)   z (nm)
N1    0.1417   -0.0342  -0.3729
C2    0.1060   0.0710   -0.2778
C3    0.0194   0.0140   -0.1702
C4    0.0470   0.0222   -0.0401
C5    -0.0387  -0.0364  0.0686
C6    0.0379   -0.1520  0.1302
O7    0.0866   -0.1493  0.2404
C8    -0.0752  0.0664   0.1743
C9    -0.1721  0.0102   0.2747
O10   -0.2337  -0.0924  0.2623
O11   -0.1853  0.0908   0.3817
H12   0.2018   -0.1021  -0.3284
H13   0.1931   0.0044   -0.4510
H14   0.1919   0.1213   -0.2321
H15   0.0497   0.1467   -0.3328
H16   -0.0700  -0.0378  -0.2034
H17   0.1377   0.0727   -0.0078
H18   -0.1290  -0.0782  0.0239
H19   0.0503   -0.2398  0.0646
H20   -0.1221  0.1534   0.1282
H21   0.0131   0.1014   0.2274
H22   -0.2496  0.0483   0.4399

Bonds of each atom but hydrogen, with their lengths:
N1: C2 0.1462, H12 0.1010, H13 0.1012
C2: N1 0.1462, C3 0.1494, H14 0.1095, H15 0.1092
C3: C2 0.1494, C4 0.1332, H16 0.1085
C4: C3 0.1332, C5 0.1503, H17 0.1087
C5: C4 0.1503, C6 0.1517, C8 0.1519, H18 0.1091
C6: C5 0.1517, O7 0.1205, H19 0.1103
O7: C6 0.1205
C8: C5 0.1519, C9 0.1504, H20 0.1091, H21 0.1088
C9: C8 0.1504, O10 0.1203, O11 0.1346
O10: C9 0.1203
O11: C9 0.1346, H22 0.0966

Double bonds: C3=C4, C6=O7, C9=O10

C5 [C@@H]: H18, C6, C8 clockwise seen from C4
C3=C4 E: C2 and C5 on opposite sides

SMILES: NC/C=C/[C@@H](C=O)CC(=O)O


atom  x (nm)   y (nm)   z (nm)
O1    0.1639   0.1523   0.1053
C2    0.1653   0.0910   0.0017
C3    0.2903   0.0282   -0.0606
C4    0.3522   -0.0669  0.0394
F5    0.2619   -0.1692  0.0678
C6    0.2405   -0.0386  -0.1892
C7    0.0906   -0.0627  -0.1663
C8    0.0442   0.0598   -0.0864
C9    -0.0841  0.0436   -0.0110
C10   -0.0912  -0.0456  0.0964
C11   -0.2098  -0.0639  0.1657
C12   -0.3215  0.0081   0.1258
N13   -0.4477  -0.0110  0.1983
O14   -0.5454  0.0515   0.1596
O15   -0.4475  -0.0882  0.2930
C16   -0.3180  0.0977   0.0204
C17   -0.1981  0.1150   -0.0475
H18   0.3632   0.1073   -0.0789
H19   0.3741   -0.0154  0.1328
H20   0.4423   -0.1133  -0.0004
H21   0.2546   0.0287   -0.2737
H22   0.2938   -0.1310  -0.2112
H23   0.0350   -0.0746  -0.2591
H24   0.0759   -0.1523  -0.1062
H25   0.0357   0.1450   -0.1549
H26   -0.0030  -0.1006  0.1267
H27   -0.2169  -0.1318  0.2491
H28   -0.4071  0.1519   -0.0068
H29   -0.1932  0.1849   -0.1298

Bonds of each atom but hydrogen, with their lengths:
O1: C2 0.1204
C2: O1 0.1204, C3 0.1531, C8 0.1530
C3: C2 0.1531, C4 0.1512, C6 0.1532, H18 0.1091
C4: C3 0.1512, F5 0.1394, H19 0.1089, H20 0.1089
F5: C4 0.1394
C6: C3 0.1532, C7 0.1535, H21 0.1089, H22 0.1089
C7: C6 0.1535, C8 0.1534, H23 0.1088, H24 0.1089
C8: C2 0.1530, C7 0.1534, C9 0.1497, H25 0.1097
C9: C8 0.1497, C10 0.1398, C17 0.1394
C10: C9 0.1398, C11 0.1386, H26 0.1083
C11: C10 0.1386, C12 0.1388, H27 0.1078
C12: C11 0.1388, N13 0.1468, C16 0.1384
N13: C12 0.1468, O14 0.1223, O15 0.1222
O14: N13 0.1223
O15: N13 0.1222
C16: C12 0.1384, C17 0.1389, H28 0.1078
C17: C9 0.1394, C16 0.1389, H29 0.1081

Double bonds: O1=C2, N13=O14
Aromatic bonds: C9:C10, C9:C17, C10:C11, C11:C12, C12:C16, C16:C17

C3 [C@@H]: H18, C4, C6 clockwise seen from C2

SMILES: O=C1[C@@H](CF)CC[C@H]1c1ccc([N+](=O)[O-])cc1


atom  x (nm)   y (nm)   z (nm)
C1    0.1353   0.1875   -0.0217
P2    0.1340   0.0225   -0.1021
C3    -0.0032  0.0479   -0.2219
C4    0.0413   -0.0789  0.0224
N5    0.0685   -0.2030  0.0362
C6    -0.0664  -0.0165  0.1073
C7    -0.1698  -0.1055  0.1767
O8    -0.2719  -0.0572  0.2177
O9    -0.1405  -0.2341  0.1924
H10   0.1993   0.1854   0.0663
H11   0.0360   0.2225   0.0064
H12   0.1783   0.2584   -0.0924
H13   0.0316   0.1165   -0.2991
H14   -0.0278  -0.0469  -0.2696
H15   -0.0927  0.0894   -0.1758
H16   0.1451   -0.2321  -0.0242
H17   -0.1229  0.0569   0.0501
H18   -0.0173  0.0402   0.1869
H19   -0.0565  -0.2532  0.1443

Bonds of each atom but hydrogen, with their lengths:
C1: P2 0.1836, H10 0.1088, H11 0.1090, H12 0.1090
P2: C1 0.1836, C3 0.1839, C4 0.1854
C3: P2 0.1839, H13 0.1090, H14 0.1089, H15 0.1089
C4: P2 0.1854, N5 0.1278, C6 0.1507
N5: C4 0.1278, H16 0.1018
C6: C4 0.1507, C7 0.1531, H17 0.1089, H18 0.1094
C7: C6 0.1531, O8 0.1202, O9 0.1328
O8: C7 0.1202
O9: C7 0.1328, H19 0.0987

Double bonds: C4=N5, C7=O8

SMILES: CP(C)C(=N)CC(=O)O